# Computed deprotonation enthalpies (gas phase, 298.15 K, machine-learned potential, ±0.5 kcal/mol)

## NNC1CC(Cl)C1N

ion formed         atom  deprotonation enthalpy (kcal/mol)
[NH-]C1C(Cl)CC1NN  N     377.5
N[N-]C1CC(Cl)C1N   N     378.4
[NH-]NC1CC(Cl)C1N  N     383.1

## C=CS(=O)(=O)CCC#N

ion formed             atom  deprotonation enthalpy (kcal/mol)
C=CS(=O)(=O)[CH-]CC#N  C     351.7
C=CS(=O)(=O)C[CH-]C#N  C     352.2

## CC1CCCC(O)N1

ion formed       atom  deprotonation enthalpy (kcal/mol)
CC1CCCC([O-])N1  O     370.0
CC1CCCC(O)[N-]1  N     380.1

## CC(=O)OC(F)(F)F

ion formed            atom  deprotonation enthalpy (kcal/mol)
[CH2-]C(=O)OC(F)(F)F  C     352.9